**Vibrations of COC(=O)[C@@H]1CC[C@@H]2CC[C@](CN)(NO)C[C@H]2C1, C13H24N2O3, calculated (isolated molecules, harmonic)**

Frequencies (harmonic, cm-1): 30, 41, 58, 96, 99, 117, 153, 165, 173, 195, 224, 233, 267, 279, 299, 323, 329, 340, 355, 361, 372, 393, 428, 445, 491, 507, 516, 558, 598, 616, 634, 743, 773, 803, 818, 841, 854, 860, 868, 885, 905, 932, 964, 970, 980, 1006, 1032, 1042, 1058, 1064, 1076, 1098, 1103, 1118, 1128, 1147, 1164, 1167, 1186, 1186, 1197, 1215, 1222, 1245, 1254, 1270, 1293, 1301, 1308, 1332, 1336, 1348, 1359, 1362, 1374, 1378, 1386, 1391, 1394, 1398, 1402, 1412, 1413, 1472, 1477, 1480, 1482, 1490, 1494, 1496, 1497, 1503, 1507, 1509, 1666, 1788, 2956, 2998, 3010, 3022, 3022, 3028, 3028, 3032, 3036, 3039, 3045, 3064, 3077, 3078, 3082, 3089, 3091, 3102, 3146, 3176, 3441, 3508, 3600, 3719
Zero-point energy: 10.186 eV
Entropy at 298.15 K (vibrations below 60 cm^-1 counted as 60): 564.9 J/(mol K)
Rotational constants (GHz): 0.668, 0.252, 0.225